Geometry and vibrations of CN(C)/C=C(/C#CCl)n1nc(O)c(C#N)c1B(O)O, C10H10BClN4O3 (calculated, gas phase, Å, at the energy minimum):

Harmonic vibrations (cm^-1): 20, 30, 50, 51, 61, 76, 89, 122, 138, 155, 173, 197, 206, 219, 248, 281, 285, 309, 313, 344, 352, 370, 402, 422, 435, 446, 496, 518, 544, 549, 564, 598, 626, 654, 679, 698, 705, 747, 780, 865, 907, 938, 1017, 1056, 1070, 1093, 1125, 1132, 1170, 1190, 1208, 1245, 1276, 1308, 1358, 1397, 1422, 1431, 1453, 1454, 1476, 1489, 1506, 1511, 1515, 1538, 1581, 1589, 1709, 2269, 2273, 3012, 3015, 3090, 3097, 3138, 3150, 3182, 3810, 3815, 3836
Zero-point energy: 542.3 kJ/mol
Entropy at 298.15 K (vibrations below 60 cm^-1 counted as 60): 607.7 J/(mol K)
Rotational constants (GHz): 0.359, 0.246, 0.200

29
CN(C)/C=C(/C#CCl)n1nc(O)c(C#N)c1B(O)O C10H10BClN4O3
C 1.3296 -1.6997 0.1482
N 0.4718 -1.9995 -0.9778
C -0.0250 -3.3589 -1.0329
C -0.2046 -1.0507 -1.6670
C -0.2835 0.2917 -1.4945
C -0.9496 1.1134 -2.4426
C -1.5120 1.8445 -3.2232
Cl -2.2678 2.8268 -4.2921
N 0.2614 0.9688 -0.3640
N 1.3723 1.7353 -0.5327
C 1.5792 2.2932 0.6427
O 2.6007 3.1240 0.8831
C 0.6068 1.9002 1.5811
C 0.4685 2.2906 2.9333
N 0.2681 2.5673 4.0420
C -0.2477 1.0373 0.8876
B -1.5074 0.2886 1.4513
O -2.0227 0.5805 2.6706
O -2.0826 -0.7047 0.7238
H 1.9084 -0.8018 -0.0475
H 0.7662 -1.5705 1.0768
H 2.0181 -2.5329 0.2787
H 0.8097 -4.0550 -0.9667
H -0.7200 -3.5655 -0.2141
H -0.5422 -3.5213 -1.9753
H -0.7607 -1.4385 -2.5109
H 3.0833 3.2361 0.0576
H -1.5724 1.2617 3.1778
H -2.8456 -1.0612 1.1868